**Bonds broken and formed (calculated, gas phase, 298.15 K, bond dissociation enthalpies in kJ/mol, ±2 kJ/mol)**

OCc1ccc(Br)nn1 + Br (hydrogen bromide) → Brc1ccc(Br)nn1 + CO (methanol); broken C-C in OCc1ccc(Br)nn1 415.6, Br-H in Br (hydrogen bromide) 364.7; formed C-Br in Brc1ccc(Br)nn1 324.5, C-H in CO (methanol) 401.6; ΔH 780.3 - 726.1 = 54.2 kJ/mol